# Electron affinities of radicals, computed (isolated molecules, 298.15 K, ±0.5 kcal/mol)

radical	anion	electron affinity (kcal/mol)
[NH]Cc1ccc(Cc2ccccc2)cc1	[NH-]Cc1ccc(Cc2ccccc2)cc1	24.3
[NH]Cc1ccc(F)cc1	[NH-]Cc1ccc(F)cc1	26.8
[NH]Cc1ccc(OS(=O)(=O)O)cc1	[NH-]Cc1ccc(OS(=O)(=O)O)cc1	32.9
NCc1ccc(OS([O])(=O)=O)cc1	NCc1ccc(OS(=O)(=O)[O-])cc1	117.6
[NH]Cc1ccc(S)cc1	[NH-]Cc1ccc(S)cc1	26.3
NCc1ccc([S])cc1	NCc1ccc([S-])cc1	55.5